Conformers (computed, gas phase, atoms numbered as in the SMILES, hydrogens last, machine-learned potential, ±0.1 kcal/mol)

CCOc1cnoc1

| conformer | shape | relative energy (kcal/mol) |
| --- | --- | --- |
| 1 | C1-C2-O3-C4 180°; C2-O3-C4-C5 180° | 0.00 |
| 2 | C1-C2-O3-C4 -78°; C2-O3-C4-C5 179° | 1.20 |
| 3 | C1-C2-O3-C4 180°; C2-O3-C4-C5 0° | 1.53 |
| 4 | C1-C2-O3-C4 -75°; C2-O3-C4-C5 -9° | 2.33 |

CCOc1cnoc1C#C[C@H](C)c1nnno1

| conformer | shape | relative energy (kcal/mol) |
| --- | --- | --- |
| 1 | C1-C2-O3-C4 180°; C2-O3-C4-C5 -179°; C10-C11-C13-N14 10° | 0.00 |
| 2 | C1-C2-O3-C4 -179°; C2-O3-C4-C5 179°; C10-C11-C13-N14 -134° | 0.48 |
| 3 | C1-C2-O3-C4 78°; C2-O3-C4-C5 -176°; C10-C11-C13-N14 -123° | 0.69 |
| 4 | C1-C2-O3-C4 76°; C2-O3-C4-C5 -173°; C10-C11-C13-N14 64° | 1.16 |
| 5 | C1-C2-O3-C4 -180°; C2-O3-C4-C5 0°; C10-C11-C13-N14 -120° | 2.11 |